# Calculated enthalpies of isomers (gas phase, 298.15 K, ±0.4 kcal/mol)

## C7H9ClO3S

isomer,ΔH relative to the lowest isomer listed (kcal/mol)
CS(=O)(=O)[C@H](Cl)Cc1ccco1,0.0
C=C/C=C(\C(=O)CCl)S(C)(=O)=O,15.9

## C12H22BN2O3PS2

isomer,ΔH relative to the lowest isomer listed (kcal/mol)
CN[C@H]1O[C@H](B(O)O)[C@@H]1[P@](CCc1ccns1)[C@H](C)SC,3.0
CN[C@H]1O[C@H](B(O)O)[C@H]1[P@](CCc1ccns1)[C@@H](C)SC,0.6
CN[C@H]1O[C@H](B(O)O)[C@@H]1[P@](CCc1ccns1)[C@@H](C)SC,0.2
CN[C@H]1O[C@@H](B(O)O)[C@H]1[P@](CCc1ccns1)[C@@H](C)SC,0.0